Reaction enthalpies from bond strengths, calculated (isolated molecules, 298.15 K, bond dissociation enthalpies in kcal/mol, machine-learned potential, ±0.5 kcal/mol)

NCn1ccnn1 + chlorine, ClCl -> hydrogen chloride, Cl + NC(Cl)n1ccnn1
Broken: H-C in NCn1ccnn1 90.3, Cl-Cl in chlorine, ClCl 57.8
Formed: H-Cl in hydrogen chloride, Cl 103.0, C-Cl in NC(Cl)n1ccnn1 74.1
ΔH = 148.1 - 177.1 = -29.0 kcal/mol

Fc1cccc(CCBr)c1 + hydrogen chloride, Cl -> Fc1cccc(CCl)c1 + bromomethane, CBr
Broken: C-C in Fc1cccc(CCBr)c1 77.8, Cl-H in hydrogen chloride, Cl 103.0
Formed: C-Cl in Fc1cccc(CCl)c1 71.2, C-H in bromomethane, CBr 100.6
ΔH = 180.8 - 171.8 = 9.0 kcal/mol